# Computed deprotonation enthalpies (gas phase, 298.15 K, ±0.5 kcal/mol)

## CC(=O)Nc1ccc(C(C)(C)C)[nH]1

| ion formed | atom | deprotonation enthalpy (kcal/mol) |
| --- | --- | --- |
| CC(=O)[N-]c1ccc(C(C)(C)C)[nH]1 | N | 344.2 |
| CC(=O)Nc1ccc(C(C)(C)C)[n-]1 | N | 347.1 |
| [CH2-]C(=O)Nc1ccc(C(C)(C)C)[nH]1 | C | 364.2 |

## C=CC=CC(=O)CCC=C

| ion formed | atom | deprotonation enthalpy (kcal/mol) |
| --- | --- | --- |
| C=CC=CC(=O)[CH-]CC=C | C | 355.7 |

## O=[N+]([O-])c1ccc(O)cn1

| ion formed | atom | deprotonation enthalpy (kcal/mol) |
| --- | --- | --- |
| O=[N+]([O-])c1ccc([O-])cn1 | O | 323.5 |

## C#C[SiH2]CC(C)(C)C

| ion formed | atom | deprotonation enthalpy (kcal/mol) |
| --- | --- | --- |
| [C-]#C[SiH2]CC(C)(C)C | C | 366.3 |

## O=C(CO)Cc1ccco1

| ion formed | atom | deprotonation enthalpy (kcal/mol) |
| --- | --- | --- |
| O=C([CH-]c1ccco1)CO | C | 344.0 |
| O=C([CH-]O)Cc1ccco1 | C | 356.3 |
| O=C(C[O-])Cc1ccco1 | O | 362.8 |